# Conformers (calculated, isolated molecules, atoms numbered as in the SMILES, hydrogens last, machine-learned potential, ±0.4 kJ/mol)

## CC(=O)N(C(N)=O)c1nnc(OC(F)(F)F)n1C(=O)Br

conformer  shape                                                                                                                         relative energy (kJ/mol)
1          C1-C2-N4-C5 -172°; C2-N4-C5-N6 -10°; N4-C5-N6-H24 4°; C2-N4-C8-N9 73°; N10-C11-O12-C13 3°; hydrogen bond N6-H···O3 1.87 Å     0.0
2          C1-C2-N4-C5 -173°; C2-N4-C5-N6 -8°; N4-C5-N6-H24 2°; C2-N4-C8-N9 69°; N10-C11-O12-C13 -3°; hydrogen bond N6-H···O3 1.87 Å     0.4
3          C1-C2-N4-C5 -10°; C2-N4-C5-N6 165°; N4-C5-N6-H24 -22°; C2-N4-C8-N9 -117°; N10-C11-O12-C13 1°; hydrogen bond N6-H···N9 2.16 Å  12.9
4          C1-C2-N4-C5 -6°; C2-N4-C5-N6 166°; N4-C5-N6-H24 -175°; C2-N4-C8-N9 -118°; N10-C11-O12-C13 1°; hydrogen bond N6-H···N9 2.14 Å  13.7

## CC(=O)N([C@@H](N)S)[C@@]1(C(=O)n2c(Cl)cnc2N(C)C)CCSC1

conformer  shape                                                                                      relative energy (kJ/mol)
1          C1-C2-N4-C5 0°; C2-N4-C5-N6 -68°; N4-C5-N6-H28 -76°; N4-C5-S7-H30 93°; C2-N4-C8-C9 -57°    0.0
2          C1-C2-N4-C5 -12°; C2-N4-C5-N6 134°; N4-C5-N6-H28 -46°; N4-C5-S7-H30 55°; C2-N4-C8-C9 60°   3.0
3          C1-C2-N4-C5 20°; C2-N4-C5-N6 -65°; N4-C5-N6-H28 -74°; N4-C5-S7-H30 51°; C2-N4-C8-C9 -61°   6.8
4          C1-C2-N4-C5 2°; C2-N4-C5-N6 -47°; N4-C5-N6-H28 -81°; N4-C5-S7-H30 160°; C2-N4-C8-C9 60°    7.2
5          C1-C2-N4-C5 -11°; C2-N4-C5-N6 136°; N4-C5-N6-H28 -163°; N4-C5-S7-H30 49°; C2-N4-C8-C9 55°  8.3

## CC(=O)N(C)[C@@]1(C#N)CC[C@@H](/C=N/O)CO[C@@H]1C

conformer  shape                                                                             relative energy (kJ/mol)
1          C1-C2-N4-C5 3°; C2-N4-C6-C7 -177°; C10-C11-C12-N13 2°; C12-N13-O14-H31 -180°      0.0
2          C1-C2-N4-C5 -3°; C2-N4-C6-C7 -176°; C10-C11-C12-N13 121°; C12-N13-O14-H31 180°    0.5
3          C1-C2-N4-C5 -4°; C2-N4-C6-C7 -175°; C10-C11-C12-N13 -124°; C12-N13-O14-H31 -180°  0.9
4          C1-C2-N4-C5 -5°; C2-N4-C6-C7 -177°; C10-C11-C12-N13 5°; C12-N13-O14-H31 179°      2.2